## Vibrations, computed (isolated molecules, harmonic)

### NC/C=C\[C@@H]1C[C@@H]1CF, C7H12FN

Vibrational wavenumbers, cm⁻¹: 57, 85, 105, 144, 179, 240, 288, 309, 347, 397, 484, 591, 625, 738, 810, 837, 860, 878, 917, 961, 998, 1007, 1032, 1042, 1067, 1072, 1109, 1137, 1158, 1186, 1195, 1228, 1258, 1290, 1334, 1354, 1383, 1406, 1450, 1457, 1504, 1505, 1512, 1664, 1702, 3012, 3056, 3064, 3118, 3136, 3142, 3160, 3170, 3175, 3234, 3506, 3591
Zero-point energy: 114.7 kcal/mol
Entropy at 298.15 K (vibrations below 60 cm^-1 counted as 60): 405.8 J/(mol K)
Rotational constants (GHz): 2.236, 1.251, 0.909

### CP(C)[C@@H](C[C@H]1CC[C@@H](/C=N\O)CC1)C(=O)OC/C=N\O, C14H25N2O4P

Vibrational wavenumbers, cm⁻¹: 11, 24, 31, 34, 43, 49, 63, 80, 96, 107, 134, 164, 185, 195, 198, 200, 215, 228, 250, 252, 276, 284, 304, 313, 339, 356, 391, 408, 414, 441, 452, 498, 498, 528, 566, 637, 656, 686, 689, 692, 725, 735, 797, 798, 815, 825, 847, 859, 866, 889, 891, 914, 920, 924, 926, 955, 967, 973, 984, 1015, 1031, 1044, 1058, 1086, 1096, 1108, 1119, 1127, 1153, 1172, 1186, 1191, 1223, 1234, 1278, 1291, 1299, 1309, 1315, 1320, 1326, 1332, 1335, 1347, 1352, 1357, 1371, 1376, 1384, 1390, 1402, 1405, 1413, 1414, 1463, 1465, 1472, 1478, 1481, 1482, 1488, 1493, 1498, 1506, 1702, 1717, 1773, 2993, 3007, 3014, 3022, 3027, 3028, 3028, 3034, 3062, 3066, 3067, 3074, 3077, 3080, 3089, 3103, 3114, 3122, 3130, 3133, 3140, 3167, 3193, 3846, 3848
Zero-point energy: 244.4 kcal/mol
Entropy at 298.15 K (vibrations below 60 cm^-1 counted as 60): 682.4 J/(mol K)
Rotational constants (GHz): 0.321, 0.150, 0.116

### COCN(CO)[C@@H](CO)n1nnc(NS(=O)(=O)[C@H]2CCSCO2)n1, C10H20N6O6S2

Vibrational wavenumbers, cm⁻¹: 9, 22, 28, 36, 52, 68, 70, 75, 92, 101, 107, 127, 145, 151, 169, 178, 218, 225, 251, 260, 265, 278, 299, 315, 327, 356, 375, 386, 402, 414, 445, 453, 464, 493, 505, 559, 567, 578, 590, 614, 670, 682, 718, 740, 750, 771, 812, 835, 848, 867, 889, 921, 971, 983, 997, 1005, 1016, 1039, 1041, 1047, 1056, 1074, 1105, 1110, 1119, 1125, 1132, 1186, 1186, 1193, 1203, 1206, 1222, 1232, 1237, 1247, 1266, 1282, 1293, 1313, 1320, 1330, 1346, 1352, 1362, 1381, 1391, 1393, 1407, 1411, 1425, 1428, 1431, 1453, 1457, 1479, 1484, 1486, 1494, 1502, 1505, 1511, 1514, 1518, 1543, 1564, 2999, 3006, 3046, 3056, 3059, 3061, 3066, 3075, 3081, 3082, 3107, 3120, 3123, 3131, 3133, 3154, 3157, 3569, 3746, 3803
Zero-point energy: 219.5 kcal/mol
Entropy at 298.15 K (vibrations below 60 cm^-1 counted as 60): 703.7 J/(mol K)
Rotational constants (GHz): 0.470, 0.086, 0.081

### NCCOc1cccc(F)c1, C8H10FNO

Vibrational wavenumbers, cm⁻¹: 50, 63, 128, 170, 235, 245, 258, 313, 376, 454, 463, 500, 522, 606, 616, 694, 750, 783, 849, 860, 884, 895, 939, 984, 989, 1017, 1059, 1092, 1120, 1146, 1163, 1196, 1211, 1267, 1296, 1314, 1350, 1360, 1407, 1453, 1486, 1508, 1510, 1533, 1645, 1657, 1667, 2999, 3021, 3078, 3086, 3197, 3215, 3227, 3237, 3513, 3598
Zero-point energy: 107.6 kcal/mol
Entropy at 298.15 K (vibrations below 60 cm^-1 counted as 60): 417.0 J/(mol K)
Rotational constants (GHz): 2.480, 0.549, 0.466